Reaction enthalpies from bond strengths, calculated (gas phase, 298.15 K, bond dissociation enthalpies in kcal/mol, from a machine-learned potential, ±0.5 kcal/mol)

CC(=O)c1cc(O)[nH]n1 + Cl -> CC(=O)c1n[nH]c(O)c1Cl + [H][H]
Broken: C-H in CC(=O)c1cc(O)[nH]n1 122.5, Cl-H in Cl 103.0
Formed: C-Cl in CC(=O)c1n[nH]c(O)c1Cl 102.0, H-H in [H][H] 104.1
ΔH = 225.5 - 206.1 = 19.4 kcal/mol